Proton affinities, calculated (isolated molecules, 298.15 K, machine-learned potential, ±0.5 kcal/mol):

NC(C=O)C(=O)NCCc1ccccc1

ion formed                    atom  proton affinity (kcal/mol)
[NH3+]C(C=O)C(=O)NCCc1ccccc1  N     218.5
NC(C=O)C(=[OH+])NCCc1ccccc1   O     218.3

C#CC(C=C)C=O

ion formed        atom  proton affinity (kcal/mol)
C#CC(C=C)C=[OH+]  O     189.8

COC(=O)CNCC(C)C

ion formed            atom  proton affinity (kcal/mol)
COC(=O)C[NH2+]CC(C)C  N     227.9